## Effects of one substituent, calculated (isolated molecules, 298.15 K, ±0.02 eV)

### Bond dissociation enthalpy

substituent,molecule,product,bond dissociation enthalpy (eV)
4-cyanophenyl,CCC(=O)N(C)Cc1ccc(C#N)cc1,CCC(=O)[N]C + [CH2]c1ccc(C#N)cc1,3.344
dimethylamino,CCC(=O)N(C)CN(C)C,CCC(=O)[N]C + [CH2]N(C)C,3.629
acetyl,CCC(=O)N(C)CC(C)=O,CCC(=O)[N]C + [CH2]C(C)=O,3.659
cyclopropyl,CCC(=O)N(C)CC1CC1,CCC(=O)[N]C + [CH2]C1CC1,3.774
isopropyl,CCC(=O)N(C)CC(C)C,CCC(=O)[N]C + [CH2]C(C)C,3.906

substituent,molecule,product,bond dissociation enthalpy (eV)
bromo,CC(=O)CNC(=O)C(N)Br,[CH2]C(C)=O + [NH]C(=O)C(N)Br,4.021
methyl,CC(=O)CNC(=O)C(C)N,[CH2]C(C)=O + CC(N)C([NH])=O,4.031
vinyl,C=CC(N)C(=O)NCC(C)=O,C=CC(N)C([NH])=O + [CH2]C(C)=O,4.074
acetamido,CC(=O)CNC(=O)C(N)NC(C)=O,[CH2]C(C)=O + CC(=O)NC(N)C([NH])=O,4.133
formyl,CC(=O)CNC(=O)C(N)C=O,[CH2]C(C)=O + [NH]C(=O)C(N)C=O,4.169

### Deprotonation enthalpy

substituent,molecule,product,deprotonation enthalpy (eV)
methylsulfonyl,CS(=O)(=O)CNC(=O)c1cccc(CN)c1,CS(=O)(=O)C[N-]C(=O)c1cccc(CN)c1,14.563
hydroxymethyl,NCc1cccc(C(=O)NCCO)c1,NCc1cccc(C(=O)[N-]CCO)c1,14.890
fluoro,NCc1cccc(C(=O)NCF)c1,NCc1cccc(C(=O)[N-]CF)c1,14.950
phenyl,NCc1cccc(C(=O)NCc2ccccc2)c1,NCc1cccc(C(=O)[N-]Cc2ccccc2)c1,15.080
aminomethyl,NCCNC(=O)c1cccc(CN)c1,NCC[N-]C(=O)c1cccc(CN)c1,15.124